**Calculated bonds broken and formed (gas phase, 298.15 K, bond dissociation enthalpies in kJ/mol, from a machine-learned potential, ±2 kJ/mol)**

CC(C)CCCS(C)(=O)=O + N -> CS(=O)(=O)CCCN + CCC; broken C-C in CC(C)CCCS(C)(=O)=O 367.3, N-H in N 448.6; formed C-N in CS(=O)(=O)CCCN 364.6, C-H in CCC 411.8; ΔH 815.9 - 776.4 = 39.5 kJ/mol